Bond strengths, calculated (isolated molecules, 298.15 K, ±0.5 kcal/mol)

**CN(C)C=CCCCl**

| bond | radicals formed | bond dissociation enthalpy (kcal/mol) |
| --- | --- | --- |
| C-H | CN(C)C=[C]CCCl + hydrogen atom ([H]) | 110.1 |
| C-H | CN(C)[C]=CCCCl + hydrogen atom ([H]) | 107.0 |
| C-C | [CH]=CN(C)C + [CH2]CCl | 101.6 |
| C-H | CN(C)C=CC[CH]Cl + hydrogen atom ([H]) | 97.9 |
| C-N | C[N]C + [CH]=CCCCl | 95.7 |
| C-H | [CH2]N(C)C=CCCCl + hydrogen atom ([H]) | 91.0 |
| C-Cl | [CH2]CC=CN(C)C + chlorine atom ([Cl]) | 85.7 |
| C-H | CN(C)C=C[CH]CCl + hydrogen atom ([H]) | 82.9 |
| C-C | [CH2]C=CN(C)C + [CH2]Cl | 72.8 |
| C-N | methyl radical ([CH3]) + C[N]C=CCCCl | 67.3 |

**CN(C)C=CCS**

| bond | radicals formed | bond dissociation enthalpy (kcal/mol) |
| --- | --- | --- |
| C-H | CN(C)C=[C]CS + hydrogen atom ([H]) | 109.8 |
| C-H | CN(C)[C]=CCS + hydrogen atom ([H]) | 106.6 |
| C-C | [CH]=CN(C)C + [CH2]S | 96.0 |
| C-N | C[N]C + [CH]=CCS | 95.9 |
| C-H | [CH2]N(C)C=CCS + hydrogen atom ([H]) | 91.4 |
| S-H | CN(C)C=CC[S] + hydrogen atom ([H]) | 86.1 |
| C-H | CN(C)C=C[CH]S + hydrogen atom ([H]) | 81.2 |
| C-N | methyl radical ([CH3]) + C[N]C=CCS | 67.8 |
| C-S | [CH2]C=CN(C)C + sulfanyl radical ([SH]) | 59.1 |

**CN(C)CC=CC1CC1**

| bond | radicals formed | bond dissociation enthalpy (kcal/mol) |
| --- | --- | --- |
| C-C | [CH]=CCN(C)C + [CH]1CC1 | 110.2 |
| C-H | CN(C)C[C]=CC1CC1 + hydrogen atom ([H]) | 109.1 |
| C-H | CN(C)CC=CC1[CH]C1 + hydrogen atom ([H]) | 108.7 |
| C-H | CN(C)CC=[C]C1CC1 + hydrogen atom ([H]) | 106.9 |
| C-H | CN(C)CC=C[C]1CC1 + hydrogen atom ([H]) | 94.8 |
| C-H | [CH2]N(C)CC=CC1CC1 + hydrogen atom ([H]) | 92.5 |
| C-C | [CH2]N(C)C + [CH]=CC1CC1 | 92.3 |
| C-N | methyl radical ([CH3]) + C[N]CC=CC1CC1 | 79.8 |
| C-H | CN(C)[CH]C=CC1CC1 + hydrogen atom ([H]) | 79.7 |
| C-N | C[N]C + [CH2]C=CC1CC1 | 63.1 |